# Bond lengths and angles (calculated, isolated molecules, atoms numbered as in the SMILES, hydrogens last)

## CN(c1c[nH]c2c1CCSCC2)[C@H]1C[C@@H](B(O)O)N[C@H]2CCC[C@H]12

bond,length (Å)
C1-N2,1.450
N2-C3,1.408
C3:C4,1.376
C4:N5,1.376
N5:C6,1.368
C6:C7,1.379
C7-C8,1.500
C8-C9,1.526
C9-S10,1.810
S10-C11,1.809
C11-C12,1.526
N2-C13,1.470
C13-C14,1.529
C14-C15,1.538
C15-B16,1.581
B16-O17,1.362
B16-O18,1.360
C15-N19,1.477
N19-C20,1.453
C20-C21,1.520
C21-C22,1.547
C22-C23,1.552
C23-C24,1.526
C7:C3,1.434
C24-C13,1.522
C12-C6,1.495
C24-C20,1.522

angle,value (degrees)
C1-N2-C3,113.4
C1-N2-C13,114.7
C3-N2-C13,114.6
N2-C3-C4,127.8
N2-C3-C7,124.4
C4-C3-C7,107.7
C3-C4-N5,107.2
C4-N5-C6,110.4
N5-C6-C7,107.8
N5-C6-C12,120.9
C7-C6-C12,131.3
C6-C7-C8,127.8
C6-C7-C3,106.9
C8-C7-C3,124.9

## CN(c1c[nH]c2c1CCSCC2)[C@H]1C[C@@H](B(O)O)N[C@H]2CCC[C@@H]12

bond,length (Å)
C1-N2,1.457
N2-C3,1.423
C3:C4,1.378
C4:N5,1.370
N5:C6,1.372
C6:C7,1.380
C7-C8,1.496
C8-C9,1.524
C9-S10,1.808
S10-C11,1.805
C11-C12,1.526
N2-C13,1.472
C13-C14,1.526
C14-C15,1.524
C15-B16,1.581
B16-O17,1.364
B16-O18,1.362
C15-N19,1.461
N19-C20,1.454
C20-C21,1.523
C21-C22,1.540
C22-C23,1.547
C23-C24,1.536
C7:C3,1.429
C24-C13,1.529
C12-C6,1.494
C24-C20,1.532

angle,value (degrees)
C1-N2-C3,111.5
C1-N2-C13,112.0
C3-N2-C13,112.8
N2-C3-C4,127.8
N2-C3-C7,124.4
C4-C3-C7,107.8
C3-C4-N5,107.1
C4-N5-C6,110.6
N5-C6-C7,107.5
N5-C6-C12,120.5
C7-C6-C12,132.0
C6-C7-C8,128.6
C6-C7-C3,107.0
C8-C7-C3,124.5

## COC(=O)c1ccccc1[C@H](C)c1ncno1

bond,length (Å)
C1-O2,1.432
O2-C3,1.342
C3=O4,1.209
C3-C5,1.489
C5:C6,1.398
C6:C7,1.386
C7:C8,1.389
C8:C9,1.388
C9:C10,1.396
C10-C11,1.520
C11-C12,1.529
C11-C13,1.493
C13:N14,1.298
N14:C15,1.371
C15:N16,1.301
N16:O17,1.402
C10:C5,1.404
O17:C13,1.339

angle,value (degrees)
C1-O2-C3,114.3
O2-C3-O4,122.6
O2-C3-C5,112.0
O4-C3-C5,125.3
C3-C5-C6,118.4
C3-C5-C10,121.6
C6-C5-C10,120.0
C5-C6-C7,120.9
C6-C7-C8,119.4
C7-C8-C9,120.0
C8-C9-C10,121.5
C9-C10-C11,118.9
C9-C10-C5,118.2
C11-C10-C5,122.9

## C[C@]1(/C=C\c2cc3cccc(C(F)F)c3cn2)CCc2ncsc21

bond,length (Å)
C1-C2,1.535
C2-C3,1.509
C3=C4,1.342
C4-C5,1.469
C5:C6,1.376
C6:C7,1.410
C7:C8,1.419
C8:C9,1.368
C9:C10,1.413
C10:C11,1.371
C11-C12,1.496
C12-F13,1.362
C12-F14,1.360
C11:C15,1.423
C15:C16,1.422
C16:N17,1.312
C2-C18,1.568
C18-C19,1.548
C19-C20,1.496
C20:N21,1.367
N21:C22,1.304
C22:S23,1.736
S23:C24,1.706
C24-C2,1.503
N17:C5,1.365
C24:C20,1.357
C15:C7,1.413

angle,value (degrees)
C1-C2-C3,108.3
C1-C2-C18,110.1
C1-C2-C24,109.4
C3-C2-C18,112.6
C3-C2-C24,116.3
C18-C2-C24,99.9
C2-C3-C4,130.6
C3-C4-C5,128.7
C4-C5-C6,119.7
C4-C5-N17,118.3
C6-C5-N17,122.1
C5-C6-C7,120.1
C6-C7-C8,122.4
C6-C7-C15,117.9

## CC(C)(C)/N=C\C=C\S(C)(=O)=O

bond,length (Å)
C1-C2,1.529
C2-C3,1.529
C2-C4,1.527
C2-N5,1.475
N5=C6,1.274
C6-C7,1.471
C7=C8,1.336
C8-S9,1.756
S9-C10,1.765
S9=O11,1.433
S9=O12,1.432

angle,value (degrees)
C1-C2-C3,112.1
C1-C2-C4,108.4
C1-C2-N5,111.3
C3-C2-C4,108.4
C3-C2-N5,111.2
C4-C2-N5,105.2
C2-N5-C6,124.2
N5-C6-C7,130.6
C6-C7-C8,120.5
C7-C8-S9,120.1
C8-S9-C10,103.3
C8-S9-O11,108.2
C8-S9-O12,107.5
C10-S9-O11,108.1